**Deprotonation enthalpies (calculated, gas phase, 298.15 K, from a machine-learned potential, ±1.9 kJ/mol)**

**C=CC1CC1S(C)=O**

{"ion_formed": "C=CC1CC1S([CH2-])=O", "atom": "C", "deprotonation_enthalpy_kj_per_mol": 1558.3}
{"ion_formed": "C=CC1C[C-]1S(C)=O", "atom": "C", "deprotonation_enthalpy_kj_per_mol": 1563.6}

**Cc1nc[nH]c1O**

{"ion_formed": "Cc1nc[nH]c1[O-]", "atom": "O", "deprotonation_enthalpy_kj_per_mol": 1438.7}

**Cc1ccc(CN)o1**

{"ion_formed": "Cc1ccc(C[NH-])o1", "atom": "N", "deprotonation_enthalpy_kj_per_mol": 1649.6}

**CC(=O)c1ccc(O)o1**

{"ion_formed": "CC(=O)c1ccc([O-])o1", "atom": "O", "deprotonation_enthalpy_kj_per_mol": 1351.3}
{"ion_formed": "[CH2-]C(=O)c1ccc(O)o1", "atom": "C", "deprotonation_enthalpy_kj_per_mol": 1518.1}

**Cc1cc(C(=O)O)no1**

{"ion_formed": "Cc1cc(C(=O)[O-])no1", "atom": "O", "deprotonation_enthalpy_kj_per_mol": 1410.9}

**NCC(=O)C1CCC1**

{"ion_formed": "N[CH-]C(=O)C1CCC1", "atom": "C", "deprotonation_enthalpy_kj_per_mol": 1516.2}
{"ion_formed": "NCC(=O)[C-]1CCC1", "atom": "C", "deprotonation_enthalpy_kj_per_mol": 1531.2}
{"ion_formed": "[NH-]CC(=O)C1CCC1", "atom": "N", "deprotonation_enthalpy_kj_per_mol": 1609.2}

**SC12CCCOC1CC2**

{"ion_formed": "[S-]C12CCCOC1CC2", "atom": "S", "deprotonation_enthalpy_kj_per_mol": 1457.1}

**CC(=O)n1ccnc1**

{"ion_formed": "[CH2-]C(=O)n1ccnc1", "atom": "C", "deprotonation_enthalpy_kj_per_mol": 1476.5}

**C#CNC(C)C(=O)O**

{"ion_formed": "C#CNC(C)C(=O)[O-]", "atom": "O", "deprotonation_enthalpy_kj_per_mol": 1389.1}
{"ion_formed": "C#C[N-]C(C)C(=O)O", "atom": "N", "deprotonation_enthalpy_kj_per_mol": 1422.0}
{"ion_formed": "C#CN[C-](C)C(=O)O", "atom": "C", "deprotonation_enthalpy_kj_per_mol": 1512.4}
{"ion_formed": "[C-]#CNC(C)C(=O)O", "atom": "C", "deprotonation_enthalpy_kj_per_mol": 1524.2}

**O=CCC(=O)CC1CC1**

{"ion_formed": "O=C[CH-]C(=O)CC1CC1", "atom": "C", "deprotonation_enthalpy_kj_per_mol": 1405.0}
{"ion_formed": "O=CCC(=O)[CH-]C1CC1", "atom": "C", "deprotonation_enthalpy_kj_per_mol": 1479.8}